Relaxed molecules, computed positions (Å). Atoms in the order of the SMILES, hydrogens last

## COOC[C@@H](C)O

C5 [C@@H]: H13, C6, O7 clockwise seen from C4

atom x y z
C1 -0.856 1.712 2.284
O2 -0.992 0.665 1.344
O3 0.314 0.019 1.316
C4 0.745 0.069 -0.037
C5 -0.082 -0.840 -0.924
C6 0.490 -0.902 -2.320
O7 -0.075 -2.156 -0.395
H8 -0.116 2.441 1.954
H9 -1.840 2.174 2.331
H10 -0.583 1.319 3.262
H11 0.730 1.102 -0.394
H12 1.773 -0.295 0.008
H13 -1.106 -0.457 -0.955
H14 1.514 -1.272 -2.292
H15 0.482 0.082 -2.785
H16 -0.101 -1.579 -2.933
H17 -0.298 -2.082 0.537

## FC(F)(F)OCOCOCS

atom x y z
F1 3.689 -0.674 0.794
C2 3.098 -0.048 -0.230
F3 3.929 -0.054 -1.254
F4 2.904 1.214 0.153
O5 1.964 -0.662 -0.608
C6 0.922 -0.701 0.373
O7 0.122 0.429 0.321
C8 -0.727 0.458 -0.810
O9 -1.726 -0.513 -0.746
C10 -2.631 -0.348 0.324
S11 -3.662 1.141 0.241
H12 1.350 -0.750 1.370
H13 0.362 -1.602 0.134
H14 -0.168 0.255 -1.720
H15 -1.149 1.462 -0.827
H16 -3.312 -1.191 0.264
H17 -2.115 -0.358 1.281
H18 -2.850 1.941 0.940

## N#Cc1ccc([C@@H](N)CB(O)O)cc1

Triple bond: N1#C2
Aromatic bonds: C3:C4, C3:C14, C4:C5, C5:C6, C6:C13, C13:C14

C7 [C@@H]: H17, N8, C9 clockwise seen from C6

atom x y z
N1 -2.713 2.265 -4.206
C2 -2.028 1.818 -3.386
C3 -1.175 1.262 -2.376
C4 -0.373 0.158 -2.673
C5 0.454 -0.368 -1.693
C6 0.495 0.186 -0.412
C7 1.382 -0.466 0.625
N8 1.791 0.507 1.649
C9 0.653 -1.637 1.306
B10 -0.605 -1.232 2.202
O11 -1.687 -2.051 2.340
O12 -0.632 -0.075 2.902
C13 -0.308 1.288 -0.128
C14 -1.140 1.827 -1.102
H15 -0.400 -0.272 -3.663
H16 1.082 -1.217 -1.927
H17 2.250 -0.864 0.090
H18 2.490 0.086 2.249
H19 2.225 1.312 1.215
H20 0.375 -2.361 0.538
H21 1.371 -2.153 1.955
H22 -1.628 -2.844 1.808
H23 0.179 0.424 2.712
H24 -0.296 1.727 0.858
H25 -1.762 2.681 -0.878